# Calculated tautomers (isolated molecules, 298.15 K, ±0.3 kcal/mol)

tautomer A,tautomer B,ΔH (A to B) (kcal/mol),ΔG (A to B) (kcal/mol)
Cc1coc(N)n1,Cc1coc(=N)[nH]1,9.5,9.0